Reaction enthalpies from bond strengths (calculated, isolated molecules, 298.15 K, bond dissociation enthalpies in kJ/mol, ±2 kJ/mol)

C1=C(C2CC2)CC1 + chloromethane, CCl → methylcyclopropane, CC1CC1 + ClC1=CCC1
Broken: C-C in C1=C(C2CC2)CC1 474, C-Cl in chloromethane, CCl 350
Formed: C-C in methylcyclopropane, CC1CC1 412, C-Cl in ClC1=CCC1 413
ΔH = 824 - 825 = -1 kJ/mol